**Bond lengths and angles, computed (isolated molecules, atoms numbered as in the SMILES, hydrogens last)**

**Cc1ccc(/C=N\C(=O)CS)cc1**

bond,length (Å)
C1-C2,1.501
C2:C3,1.392
C3:C4,1.389
C4:C5,1.396
C5-C6,1.470
C6=N7,1.273
N7-C8,1.388
C8=O9,1.209
C8-C10,1.521
C10-S11,1.805
C5:C12,1.401
C12:C13,1.385
C13:C2,1.398
C1-H14,1.090
C1-H15,1.090
C1-H16,1.088
C3-H17,1.082
C4-H18,1.083
C6-H19,1.089
C10-H20,1.089
C10-H21,1.090
S11-H22,1.339
C12-H23,1.080
C13-H24,1.082

angle,value (degrees)
C1-C2-C3,121.4
C1-C2-C13,120.3
C3-C2-C13,118.3
C2-C3-C4,120.6
C3-C4-C5,121.0
C4-C5-C6,116.7
C4-C5-C12,118.5
C6-C5-C12,124.7
C5-C6-N7,130.1
C6-N7-C8,125.8
N7-C8-O9,122.9
N7-C8-C10,113.1
O9-C8-C10,123.6
C8-C10-S11,112.6

**CNc1n[nH]cc1C(=O)c1cc2c(o1)CC[C@@H](Cl)C2**

bond,length (Å)
C1-N2,1.445
N2-C3,1.356
C3:N4,1.329
N4:N5,1.364
N5:C6,1.333
C6:C7,1.390
C7-C8,1.447
C8=O9,1.232
C8-C10,1.468
C10:C11,1.362
C11:C12,1.426
C12:C13,1.358
C13:O14,1.356
C13-C15,1.481
C15-C16,1.532
C16-C17,1.524
C17-Cl18,1.801
C17-C19,1.526
C7:C3,1.434
O14:C10,1.371
C19-C12,1.494
C1-H20,1.093
C1-H21,1.086
C1-H22,1.088
N2-H23,1.007
N5-H24,1.002
C6-H25,1.074
C11-H26,1.076
C15-H27,1.090
C15-H28,1.092
C16-H29,1.093
C16-H30,1.089
C17-H31,1.087
C19-H32,1.089
C19-H33,1.094

angle,value (degrees)
C1-N2-C3,119.8
N2-C3-N4,122.3
N2-C3-C7,126.0
N4-C3-C7,111.7
C3-N4-N5,103.7
N4-N5-C6,114.1
N5-C6-C7,106.6
C6-C7-C8,131.8
C6-C7-C3,103.9
C8-C7-C3,124.2
C7-C8-O9,121.1
C7-C8-C10,121.0
O9-C8-C10,117.9
C8-C10-C11,129.4

**C=CC[C@@H](N)Cc1ccc(N)cc1**

bond,length (Å)
C1=C2,1.333
C2-C3,1.496
C3-C4,1.527
C4-N5,1.459
C4-C6,1.528
C6-C7,1.503
C7:C8,1.394
C8:C9,1.390
C9:C10,1.395
C10-N11,1.399
C10:C12,1.396
C12:C13,1.388
C13:C7,1.395
C1-H14,1.081
C1-H15,1.082
C2-H16,1.086
C3-H17,1.092
C3-H18,1.093
C4-H19,1.101
N5-H20,1.012
N5-H21,1.012
C6-H22,1.092
C6-H23,1.092
C8-H24,1.082
C9-H25,1.083
N11-H26,1.007
N11-H27,1.007
C12-H28,1.083
C13-H29,1.083

angle,value (degrees)
C1-C2-C3,124.6
C2-C3-C4,112.2
C3-C4-N5,108.8
C3-C4-C6,110.8
N5-C4-C6,109.1
C4-C6-C7,112.6
C6-C7-C8,121.5
C6-C7-C13,120.9
C8-C7-C13,117.6
C7-C8-C9,121.4
C8-C9-C10,120.5
C9-C10-N11,120.8
C9-C10-C12,118.5
N11-C10-C12,120.6